**Calculated conformers (isolated molecules, atoms numbered as in the SMILES, hydrogens last, from a machine-learned potential, ±0.1 kcal/mol)**

NC(=O)[C@H]1CCC[C@@H](B(O)O)C[C@@H]1C=O:

conformer: shape | relative energy (kcal/mol)
1: H16-N1-C2-O3 9°; N1-C2-C4-C5 83°; C7-C8-B9-O10 -34°; C8-B9-O10-H26 -178°; C8-B9-O11-H27 -8°; hydrogen bond O11-H···O15 2.10 Å | 0.00
2: H16-N1-C2-O3 -13°; N1-C2-C4-C5 106°; C7-C8-B9-O10 -30°; C8-B9-O10-H26 3°; C8-B9-O11-H27 179° | 0.26
3: H16-N1-C2-O3 -169°; N1-C2-C4-C5 60°; C7-C8-B9-O10 170°; C8-B9-O10-H26 178°; C8-B9-O11-H27 3° | 1.35
4: H16-N1-C2-O3 -13°; N1-C2-C4-C5 104°; C7-C8-B9-O10 14°; C8-B9-O10-H26 -2°; C8-B9-O11-H27 -178° | 2.85
5: H16-N1-C2-O3 -155°; N1-C2-C4-C5 105°; C7-C8-B9-O10 127°; C8-B9-O10-H26 -179°; C8-B9-O11-H27 179° | 2.85

C=C(C)[C@@H]1CC[C@H](SC)CC1:

1: C1-C2-C4-C5 -119°; C6-C7-S8-C9 165°; C2 on C4 equatorial; S8 on C7 axial | 0.00
2: C1-C2-C4-C5 17°; C6-C7-S8-C9 71°; C2 on C4 equatorial; S8 on C7 axial | 0.38
3: C1-C2-C4-C5 108°; C6-C7-S8-C9 71°; C2 on C4 equatorial; S8 on C7 axial | 0.40
4: C1-C2-C4-C5 -120°; C6-C7-S8-C9 -91°; C2 on C4 equatorial; S8 on C7 axial | 4.22
5: C1-C2-C4-C5 -125°; C6-C7-S8-C9 166° | 5.01

C=C(C)[C@@H]1CC[C@@H](SC)CC1:

1: C1-C2-C4-C5 -118°; C6-C7-S8-C9 -70°; C2 on C4 equatorial; S8 on C7 equatorial | 0.00
2: C1-C2-C4-C5 15°; C6-C7-S8-C9 -68°; C2 on C4 equatorial; S8 on C7 equatorial | 0.12
3: C1-C2-C4-C5 15°; C6-C7-S8-C9 -171°; C2 on C4 equatorial; S8 on C7 equatorial | 0.12
4: C1-C2-C4-C5 -118°; C6-C7-S8-C9 64°; C2 on C4 equatorial; S8 on C7 equatorial | 0.51
5: C1-C2-C4-C5 -110°; C6-C7-S8-C9 -164° | 5.61

O=C[C@]1(OC(=O)[C@H]2CCOC2)CCSCO1:

1: O1-C2-C3-O4 62°; C2-C3-O4-C5 45°; C3-O4-C5-O6 -2°; O4-C5-C7-C8 -62°; C2 on C3 equatorial; O4 on C3 axial | 0.00
2: O1-C2-C3-O4 68°; C2-C3-O4-C5 47°; C3-O4-C5-O6 -7°; O4-C5-C7-C8 -174° | 2.92
3: O1-C2-C3-O4 -9°; C2-C3-O4-C5 -60°; C3-O4-C5-O6 -9°; O4-C5-C7-C8 -65°; C2 on C3 equatorial; O4 on C3 axial | 2.98
4: O1-C2-C3-O4 -153°; C2-C3-O4-C5 52°; C3-O4-C5-O6 -12°; O4-C5-C7-C8 172°; C2 on C3 axial; O4 on C3 equatorial | 3.12
5: O1-C2-C3-O4 -7°; C2-C3-O4-C5 -61°; C3-O4-C5-O6 -9°; O4-C5-C7-C8 56°; C2 on C3 equatorial; O4 on C3 axial | 3.24

NC(=O)c1cn[nH]c1C(=O)Cc1cnncc1S(N)(=O)=O:

1: H22-N1-C2-O3 169°; N1-C2-C4-C5 -38°; N7-C8-C9-O10 -17°; C8-C9-C11-C12 166°; C9-C11-C12-C13 77°; hydrogen bond N19-H···O3 1.90 Å | 0.00
2: H22-N1-C2-O3 163°; N1-C2-C4-C5 -32°; N7-C8-C9-O10 -4°; C8-C9-C11-C12 -176°; C9-C11-C12-C13 -119°; hydrogen bond N19-H···O10 2.14 Å | 0.74
3: H22-N1-C2-O3 0°; N1-C2-C4-C5 180°; N7-C8-C9-O10 179°; C8-C9-C11-C12 -80°; C9-C11-C12-C13 -48°; hydrogen bond N1-H···O10 1.86 Å; hydrogen bond N7-H···O20 1.91 Å | 1.71
4: H22-N1-C2-O3 -177°; N1-C2-C4-C5 -179°; N7-C8-C9-O10 177°; C8-C9-C11-C12 115°; C9-C11-C12-C13 86°; hydrogen bond N1-H···O10 1.85 Å; hydrogen bond N7-H···O21 2.01 Å | 2.08

CC(C)N1CCCC[C@H]2CCOCC[C@@H]21:

conformer: shape; relative energy (kcal/mol)
1: C1-C2-N4-C5 174°; 0.00
2: C1-C2-N4-C5 177°; 0.41
3: C1-C2-N4-C5 -73°; 1.51
4: C1-C2-N4-C5 66°; 2.12
5: C1-C2-N4-C5 -76°; 2.42